## Enthalpies of isomers of C6H7F3O4, computed (isolated molecules, 298.15 K, from a machine-learned potential, ±0.2 kcal/mol)

{"isomer": "O=C1OC[C@@H](CO)[C@H]1OC(F)(F)F", "relative_enthalpy_kcal_per_mol": 1.4}
{"isomer": "O=C1OC[C@@H](CO)[C@@H]1OC(F)(F)F", "relative_enthalpy_kcal_per_mol": 0.0}